Tautomers (computed, isolated molecules, 298.15 K, ±1.6 kJ/mol)

tautomer A      tautomer B      ΔH (A to B) (kJ/mol)  ΔG (A to B) (kJ/mol)  B at equilibrium (%)
CCCC(=O)NCF     CCCC(O)=NCF     53                    54                    <1
CCCC(=O)NCF     CCC=C(O)NCF     98                    99                    <1
CCC(O)CNC(C)=O  CCC(O)CN=C(C)O  57                    59                    <1
CCC(O)CNC(C)=O  C=C(O)NCC(O)CC  110                   110                   <1